Bonds broken and formed (computed, isolated molecules, 298.15 K, bond dissociation enthalpies in kJ/mol, ±2 kJ/mol)

COCCN(C)C(C)=O + ClCl → COCCl + CC(=O)N(C)CCl: ΔH -102.0 kJ/mol
  broken: C-C in COCCN(C)C(C)=O 331.4, Cl-Cl in ClCl 242.0
  formed: C-Cl in COCCl 349.0, C-Cl in CC(=O)N(C)CCl 326.4